Reaction energies, computed (isolated molecules, 298.15 K, ±0.5 to 1 kcal/mol)

{"reaction": "O=C(CCl)ON1CCCC1=O + Cl = CC(=O)ON1CCCC1=O + ClCl", "type": "reverse of the chlorination of a saturated carbon", "reaction_enthalpy_kcal_per_mol": 20.4, "gibbs_energy_of_reaction_kcal_per_mol": 20.2}
{"reaction": "CC + O=CON1CCCC1=O = CC(=O)ON1CCCC1=O + C", "type": "reverse of the exchange of groups with methane", "reaction_enthalpy_kcal_per_mol": -12.3, "gibbs_energy_of_reaction_kcal_per_mol": -11.4}
{"reaction": "CC(=O)ON1C(=O)CCC1Cl + Cl = CC(=O)ON1CCCC1=O + ClCl", "type": "reverse of the chlorination of a saturated carbon", "reaction_enthalpy_kcal_per_mol": 29.9, "gibbs_energy_of_reaction_kcal_per_mol": 29.6}
{"reaction": "COCOC(Cl)CN + Cl = COCOCCN + ClCl", "type": "reverse of the chlorination of a saturated carbon", "reaction_enthalpy_kcal_per_mol": 34.1, "gibbs_energy_of_reaction_kcal_per_mol": 33.6}
{"reaction": "NCCOCOCCl + Cl = COCOCCN + ClCl", "type": "reverse of the chlorination of a saturated carbon", "reaction_enthalpy_kcal_per_mol": 31.4, "gibbs_energy_of_reaction_kcal_per_mol": 30.8}
{"reaction": "CCOCOC + CN = COCOCCN + C", "type": "reverse of the exchange of groups with methane", "reaction_enthalpy_kcal_per_mol": -5.2, "gibbs_energy_of_reaction_kcal_per_mol": -2.7}
{"reaction": "CCN + COCOC = COCOCCN + C", "type": "reverse of the exchange of groups with methane", "reaction_enthalpy_kcal_per_mol": -6.4, "gibbs_energy_of_reaction_kcal_per_mol": -4.4}
{"reaction": "CS(=O)(=O)CNC(=O)c1cc(C2CC2)ccc1[N+](=O)[O-] + O = CS(=O)(=O)CNC(=O)c1cccc(C2CC2)c1 + O[N+](=O)[O-]", "type": "reverse of the nitration of the aromatic ring with nitric acid", "reaction_enthalpy_kcal_per_mol": 26.0, "gibbs_energy_of_reaction_kcal_per_mol": 24.2}
{"reaction": "CS(=O)(=O)CNC(=O)c1ccc(Cl)c(C2CC2)c1 + Cl = CS(=O)(=O)CNC(=O)c1cccc(C2CC2)c1 + ClCl", "type": "reverse of the chlorination of the aromatic ring", "reaction_enthalpy_kcal_per_mol": 28.5, "gibbs_energy_of_reaction_kcal_per_mol": 27.7}
{"reaction": "CS(=O)(=O)CNC(=O)c1ccc([N+](=O)[O-])c(C2CC2)c1 + O = CS(=O)(=O)CNC(=O)c1cccc(C2CC2)c1 + O[N+](=O)[O-]", "type": "reverse of the nitration of the aromatic ring with nitric acid", "reaction_enthalpy_kcal_per_mol": 25.9, "gibbs_energy_of_reaction_kcal_per_mol": 24.3}
{"reaction": "CS(=O)(=O)C(Cl)NC(=O)c1cccc(C2CC2)c1 + Cl = CS(=O)(=O)CNC(=O)c1cccc(C2CC2)c1 + ClCl", "type": "reverse of the chlorination of a saturated carbon", "reaction_enthalpy_kcal_per_mol": 24.1, "gibbs_energy_of_reaction_kcal_per_mol": 23.6}
{"reaction": "CCCc1cccc(C(=O)NCS(C)(=O)=O)c1 = CS(=O)(=O)CNC(=O)c1cccc(C2CC2)c1 + [H][H]", "type": "reverse of the opening of the three-membered ring with hydrogen", "reaction_enthalpy_kcal_per_mol": 35.5, "gibbs_energy_of_reaction_kcal_per_mol": 27.8}
{"reaction": "CS(=O)(=O)CNC=O + Cc1cccc(C2CC2)c1 = CS(=O)(=O)CNC(=O)c1cccc(C2CC2)c1 + C", "type": "reverse of the exchange of groups with methane", "reaction_enthalpy_kcal_per_mol": -9.9, "gibbs_energy_of_reaction_kcal_per_mol": -6.1}
{"reaction": "O=C(NCS(=O)(=O)CCl)c1cccc(C2CC2)c1 + Cl = CS(=O)(=O)CNC(=O)c1cccc(C2CC2)c1 + ClCl", "type": "reverse of the chlorination of a saturated carbon", "reaction_enthalpy_kcal_per_mol": 19.5, "gibbs_energy_of_reaction_kcal_per_mol": 19.0}
{"reaction": "CS(=O)(=O)CN + O=C(O)c1cccc(C2CC2)c1 = CS(=O)(=O)CNC(=O)c1cccc(C2CC2)c1 + O", "type": "reverse of the hydrolysis of the C(=O)-N bond", "reaction_enthalpy_kcal_per_mol": -5.1, "gibbs_energy_of_reaction_kcal_per_mol": -2.8}
{"reaction": "CSCC(C)S(C)=O + O = CSCC(C)SC + OO", "type": "reverse of the oxidation of the sulfur atom with hydrogen peroxide", "reaction_enthalpy_kcal_per_mol": 52.3, "gibbs_energy_of_reaction_kcal_per_mol": 50.7}
{"reaction": "CSCC(C)(Cl)SC + Cl = CSCC(C)SC + ClCl", "type": "reverse of the chlorination of a saturated carbon", "reaction_enthalpy_kcal_per_mol": 30.4, "gibbs_energy_of_reaction_kcal_per_mol": 29.0}
{"reaction": "CC + CSCCSC = CSCC(C)SC + C", "type": "reverse of the exchange of groups with methane", "reaction_enthalpy_kcal_per_mol": -4.7, "gibbs_energy_of_reaction_kcal_per_mol": -3.6}
{"reaction": "CSC + CSC(C)C = CSCC(C)SC + C", "type": "reverse of the exchange of groups with methane", "reaction_enthalpy_kcal_per_mol": -3.5, "gibbs_energy_of_reaction_kcal_per_mol": -1.8}
{"reaction": "CSC(C)C(Cl)SC + Cl = CSCC(C)SC + ClCl", "type": "reverse of the chlorination of a saturated carbon", "reaction_enthalpy_kcal_per_mol": 28.4, "gibbs_energy_of_reaction_kcal_per_mol": 27.5}
{"reaction": "CSC(C)CS(C)=O + O = CSCC(C)SC + OO", "type": "reverse of the oxidation of the sulfur atom with hydrogen peroxide", "reaction_enthalpy_kcal_per_mol": 52.3, "gibbs_energy_of_reaction_kcal_per_mol": 50.8}